# Reaction energies (computed, gas phase, 298.15 K, machine-learned potential, ±0.7 kcal/mol)

reaction	type	reaction enthalpy (kcal/mol)	ΔG (kcal/mol)
CO + Cc1cnccc1C(F)(F)F ⇌ OCc1cnccc1C(F)(F)F + C	reverse of the exchange of groups with methane	-3.4	-1.1
OCc1cncc(Cl)c1C(F)(F)F + Cl ⇌ OCc1cnccc1C(F)(F)F + ClCl	reverse of the chlorination of the aromatic ring	22.5	21.7
Cc1ccncc1CO + FC(F)F ⇌ OCc1cnccc1C(F)(F)F + C	reverse of the exchange of groups with methane	-1.8	0.6
OCc1c(C(F)(F)F)ccnc1Cl + Cl ⇌ OCc1cnccc1C(F)(F)F + ClCl	reverse of the chlorination of the aromatic ring	28.8	28.1
NCNS(=O)(=O)c1cccc(Cl)c1 + Br ⇌ O=S(=O)(NCBr)c1cccc(Cl)c1 + N	reverse of the exchange of bromine for amino	-3.1	-3.1
O=S(=O)(NCBr)c1cc(Cl)ccc1Cl + Cl ⇌ O=S(=O)(NCBr)c1cccc(Cl)c1 + ClCl	reverse of the chlorination of the aromatic ring	26.6	25.6
O=[N+]([O-])c1ccc(S(=O)(=O)NCBr)cc1Cl + O ⇌ O=S(=O)(NCBr)c1cccc(Cl)c1 + O[N+](=O)[O-]	reverse of the nitration of the aromatic ring with nitric acid	21.4	19.9
O=S(=O)(NCBr)c1cc(Cl)cc(Cl)c1 + Cl ⇌ O=S(=O)(NCBr)c1cccc(Cl)c1 + ClCl	reverse of the chlorination of the aromatic ring	27.7	27.0
CNc1cccc(O)c1 + O=C=O ⇌ O=C(O)CNc1cccc(O)c1	reverse of the loss of carbon dioxide	5.9	16.6
O=C(O)CNc1cc(O)ccc1[N+](=O)[O-] + O ⇌ O=C(O)CNc1cccc(O)c1 + O[N+](=O)[O-]	reverse of the nitration of the aromatic ring with nitric acid	32.7	31.0
CC(=O)O + CNc1cccc(O)c1 ⇌ O=C(O)CNc1cccc(O)c1 + C	reverse of the exchange of groups with methane	-3.2	-0.5
O=C(O)CNc1ccc(Cl)c(O)c1 + Cl ⇌ O=C(O)CNc1cccc(O)c1 + ClCl	reverse of the chlorination of the aromatic ring	30.8	30.0
CC(O)c1cc(C(N)=O)n[nH]1 ⇌ C=Cc1cc(C(N)=O)n[nH]1 + O	reverse of the addition of water to the C=C bond	10.2	-1.3
NC(=O)c1cc(CCCl)[nH]n1 ⇌ C=Cc1cc(C(N)=O)n[nH]1 + Cl	reverse of the addition of hydrogen chloride to the C=C bond	13.3	2.3
CC(Br)c1cc(C(N)=O)n[nH]1 ⇌ C=Cc1cc(C(N)=O)n[nH]1 + Br	reverse of the addition of hydrogen bromide to the C=C bond	15.6	4.6
N#CCC(N)(O)NC(=O)CCl + Cl ⇌ CC(=O)NC(N)(O)CC#N + ClCl	reverse of the chlorination of a saturated carbon	25.5	24.3
CC(=O)NC(N)=CC#N + O ⇌ CC(=O)NC(N)(O)CC#N	reverse of the loss of water	-8.2	3.6
CC(=O)NC(N)(O)CC(N)=O ⇌ CC(=O)NC(N)(O)CC#N + O	reverse of the addition of water to the C≡N bond	19.4	7.8
CC#N + CC(=O)NC(C)(N)O ⇌ CC(=O)NC(N)(O)CC#N + C	reverse of the exchange of groups with methane	-0.9	0.3
Fc1ncccn1 + O=C=O ⇌ O=C(O)c1cnc(F)nc1	reverse of the loss of carbon dioxide	6.0	16.1
O=C(O)c1cnc(F)nc1[N+](=O)[O-] + O ⇌ O=C(O)c1cnc(F)nc1 + O[N+](=O)[O-]	reverse of the nitration of the aromatic ring with nitric acid	19.4	18.0
COC(=O)c1cnc(F)nc1 + O ⇌ O=C(O)c1cnc(F)nc1 + CO	reverse of the esterification with methanol	5.4	4.3
O=C(O)c1cnc(F)nc1Cl + Cl ⇌ O=C(O)c1cnc(F)nc1 + ClCl	reverse of the chlorination of the aromatic ring	25.3	24.6